# Reaction thermochemistry, calculated (isolated molecules, 298.15 K, ±0.4 to 1 kcal/mol)

reaction	type	ΔH (kcal/mol)	Gibbs energy of reaction (kcal/mol)
CSC(=O)CC(=O)c1ccc(Cl)cc1 + CN -> CN=C(CC(=O)SC)c1ccc(Cl)cc1 + O	imine formation with methylamine	-1.1	0.1
CSC(=O)CC(=O)c1ccc(Cl)cc1 + C -> CSC(=O)CC=O + Cc1ccc(Cl)cc1	exchange of groups with methane	10.3	6.2
CSC(=O)CC(=O)c1ccc(Cl)cc1 + O[N+](=O)[O-] -> CSC(=O)CC(=O)c1ccc(Cl)cc1[N+](=O)[O-] + O	nitration of the aromatic ring with nitric acid	-23.4	-21.5
CSC(=O)CC(=O)c1ccc(Cl)cc1 + ClCl -> CSC(=O)CC(=O)c1ccc(Cl)c(Cl)c1 + Cl	chlorination of the aromatic ring	-26.7	-25.8
CC(=O)OC1CCC(=O)C(F)C1 + NO -> CC(=O)OC1CCC(=NO)C(F)C1 + O	oxime formation	-13.7	-11.9
CC(=O)OC1CCC(=O)C(F)C1 + C -> CC + O=COC1CCC(=O)C(F)C1	exchange of groups with methane	10.1	9.9
CC(=O)OC1CCC(=O)C(F)C1 + CN -> CN=C1CCC(OC(C)=O)CC1F + O	imine formation with methylamine	-3.2	-2.1
CC(=O)OC1CCC(=O)C(F)C1 + O -> CC(=O)OC1CCC(O)(O)C(F)C1	hydration of the carbonyl group	-10.3	1.7
CC(=O)c1cc2cccc(C#N)c2[nH]1 + O[N+](=O)[O-] -> CC(=O)c1[nH]c2c(C#N)cccc2c1[N+](=O)[O-] + O	nitration of the aromatic ring with nitric acid	-23.7	-21.6
CC(=O)c1cc2cccc(C#N)c2[nH]1 + ClCl -> N#Cc1cccc2cc(C(=O)CCl)[nH]c12 + Cl	chlorination of a saturated carbon	-23.4	-22.4
CC(=O)c1cc2cccc(C#N)c2[nH]1 + ClCl -> CC(=O)c1[nH]c2c(C#N)cccc2c1Cl + Cl	chlorination of the aromatic ring	-26.3	-25.3
CC(=O)c1cc2cccc(C#N)c2[nH]1 + C -> CC + N#Cc1cccc2cc(C=O)[nH]c12	exchange of groups with methane	10.3	9.9
CSCC(=O)c1cccc(C(F)(F)F)c1 + [H][H] -> CSCC(O)c1cccc(C(F)(F)F)c1	hydrogenation of the C=O bond	-15.1	-6.2
CSCC(=O)c1cccc(C(F)(F)F)c1 + C -> CSCC(=O)c1cccc(C)c1 + FC(F)F	exchange of groups with methane	4.7	2.0
CSCC(=O)c1cccc(C(F)(F)F)c1 + CO -> COC(O)(CSC)c1cccc(C(F)(F)F)c1	addition of methanol to the carbonyl group	-10.7	2.6
CSCC(=O)c1cccc(C(F)(F)F)c1 + ClCl -> O=C(CSCCl)c1cccc(C(F)(F)F)c1 + Cl	chlorination of a saturated carbon	-26.9	-25.7
Cc1ccc(C(=O)Cc2ccncc2)cc1 + ClCl -> Cc1ccc(C(=O)C(Cl)c2ccncc2)cc1 + Cl	chlorination of a saturated carbon	-25.4	-24.6
Cc1ccc(C(=O)Cc2ccncc2)cc1 + ClCl -> O=C(Cc1ccncc1)c1ccc(CCl)cc1 + Cl	chlorination of a saturated carbon	-26.5	-25.4
Cc1ccc(C(=O)Cc2ccncc2)cc1 + O[N+](=O)[O-] -> Cc1ccc(C(=O)Cc2ccncc2)cc1[N+](=O)[O-] + O	nitration of the aromatic ring with nitric acid	-28.1	-25.5
Cc1ccc(C(=O)Cc2ccncc2)cc1 + [H][H] -> Cc1ccc(C(O)Cc2ccncc2)cc1	hydrogenation of the C=O bond	-14.0	-5.4
COc1ccc(C2CCCCC2)cc1 + O[N+](=O)[O-] -> COc1ccc(C2CCCCC2)cc1[N+](=O)[O-] + O	nitration of the aromatic ring with nitric acid	-25.6	-24.3
COc1ccc(C2CCCCC2)cc1 + ClCl -> COc1ccc(C2CCCCC2)cc1Cl + Cl	chlorination of the aromatic ring	-28.1	-27.5
COc1ccc(C2CCCCC2)cc1 + O[N+](=O)[O-] -> COc1ccc(C2CCCCC2)c([N+](=O)[O-])c1 + O	nitration of the aromatic ring with nitric acid	-28.3	-26.7
COc1ccc(C2CCCCC2)cc1 + ClCl -> ClCOc1ccc(C2CCCCC2)cc1 + Cl	chlorination of a saturated carbon	-30.4	-29.6
CC(S)CN + ClCl -> CC(S)C(N)Cl + Cl	chlorination of a saturated carbon	-36.3	-35.3
CC(S)CN + C -> CCN + CCS	exchange of groups with methane	5.9	3.5
CC(S)CN + ClCl -> CC(S)(Cl)CN + Cl	chlorination of a saturated carbon	-31.4	-30.3
C#Cc1cccc(CCN(C)C)c1 + O[N+](=O)[O-] -> C#Cc1cccc(CCN(C)C)c1[N+](=O)[O-] + O	nitration of the aromatic ring with nitric acid	-25.6	-24.0
C#Cc1cccc(CCN(C)C)c1 + C -> C#C + Cc1cccc(CCN(C)C)c1	exchange of groups with methane	8.2	7.5
C#Cc1cccc(CCN(C)C)c1 + ClCl -> C#Cc1cc(Cl)cc(CCN(C)C)c1 + Cl	chlorination of the aromatic ring	-29.1	-28.6
C#Cc1cccc(CCN(C)C)c1 + [H][H] -> C=Cc1cccc(CCN(C)C)c1	hydrogenation of the C#C bond to C=C	-40.7	-32.0